## Tautomers, calculated (gas phase, 298.15 K, ±1.7 kJ/mol)

tautomer A	tautomer B	ΔH (A to B) (kJ/mol)	ΔG (A to B) (kJ/mol)
CN(C)C(F)C=C(O)O	CN(C)C(F)CC(=O)O	-80	-83
COC(O)=CC(F)OC	COC(=O)CC(F)OC	-105	-105
COC(O)=CC(F)S	COC(=O)CC(F)S	-99	-99
COC(F)C=C(C)O	COC(F)CC(C)=O	-35	-37
C=C(O)CC(F)OC	COC(F)CC(C)=O	-43	-47
C=C(O)CCC(F)OC	COC(F)CCC(C)=O	-52	-57
COC(F)CC=C(C)O	COC(F)CCC(C)=O	-35	-38
CS(=O)C(F)C=[N+]([O-])O	CS(=O)C(F)C[N+](=O)[O-]	-48	-48